Calculated conformers (gas phase, atoms numbered as in the SMILES, hydrogens last, from a machine-learned potential, ±0.4 kJ/mol)

**COc1ccc(/C=C\OCCCO)cc1**

conformer: shape | energy above the lowest (kJ/mol)
- 1: C1-O2-C3-C4 0°; C5-C6-C7-C8 12°; C7-C8-O9-C10 -178°; C8-O9-C10-C11 -178°; O9-C10-C11-C12 62° | 0.00
- 2: C1-O2-C3-C4 -1°; C5-C6-C7-C8 12°; C7-C8-O9-C10 165°; C8-O9-C10-C11 -80°; O9-C10-C11-C12 -59° | 2.46
- 3: C1-O2-C3-C4 179°; C5-C6-C7-C8 -158°; C7-C8-O9-C10 -163°; C8-O9-C10-C11 -168°; O9-C10-C11-C12 -53° | 3.73
- 4: C1-O2-C3-C4 -1°; C5-C6-C7-C8 0°; C7-C8-O9-C10 176°; C8-O9-C10-C11 173°; O9-C10-C11-C12 -64° | 3.85
- 5: C1-O2-C3-C4 2°; C5-C6-C7-C8 -17°; C7-C8-O9-C10 -148°; C8-O9-C10-C11 -176°; O9-C10-C11-C12 -46° | 4.47

**COc1ccc(/C=C/OCCCl)cc1**

- 1: C1-O2-C3-C4 0°; C5-C6-C7-C8 160°; C7-C8-O9-C10 -1°; C8-O9-C10-C11 -178°; O9-C10-C11-Cl12 180° | 0.00
- 2: C1-O2-C3-C4 -1°; C5-C6-C7-C8 27°; C7-C8-O9-C10 0°; C8-O9-C10-C11 179°; O9-C10-C11-Cl12 69° | 2.89